Reaction enthalpies from bond strengths (computed, isolated molecules, 298.15 K, bond dissociation enthalpies in kJ/mol, machine-learned potential, ±2 kJ/mol)

COC(=O)C=C=CC#N + Cl -> COC(=O)C=C=CCl + C#N; broken C-C in COC(=O)C=C=CC#N 444.7, Cl-H in Cl 431.1; formed C-Cl in COC(=O)C=C=CCl 288.0, C-H in C#N 528.3; ΔH 875.8 - 816.3 = 59.5 kJ/mol